Conformers (computed, gas phase, atoms numbered as in the SMILES, hydrogens last, machine-learned potential, ±0.1 kcal/mol)

Cc1ccc(C[C@@H](C(=O)O)[S@](C)=O)cc1:

conformer,shape,relative energy (kcal/mol)
1,C4-C5-C6-C7 111°; C5-C6-C7-C8 179°; C6-C7-C8-O9 -9°; C7-C8-O10-H24 -11°; C6-C7-S11-C12 -71°; hydrogen bond O10-H···O13 1.69 Å,0.00
2,C4-C5-C6-C7 82°; C5-C6-C7-C8 66°; C6-C7-C8-O9 50°; C7-C8-O10-H24 179°; C6-C7-S11-C12 176°,2.12
3,C4-C5-C6-C7 90°; C5-C6-C7-C8 -58°; C6-C7-C8-O9 125°; C7-C8-O10-H24 -180°; C6-C7-S11-C12 162°,2.38
4,C4-C5-C6-C7 90°; C5-C6-C7-C8 -58°; C6-C7-C8-O9 124°; C7-C8-O10-H24 -180°; C6-C7-S11-C12 162°,2.38
5,C4-C5-C6-C7 82°; C5-C6-C7-C8 72°; C6-C7-C8-O9 42°; C7-C8-O10-H24 -176°; C6-C7-S11-C12 -59°,2.43

Nc1ccc([C@@H](Br)CB(O)O)cc1:

conformer,shape,relative energy (kcal/mol)
1,H14-N1-C2-C3 -25°; C4-C5-C6-Br7 110°; C5-C6-C8-B9 61°; C6-C8-B9-O10 154°; C8-B9-O10-H21 177°,0.00
2,H14-N1-C2-C3 -155°; C4-C5-C6-Br7 117°; C5-C6-C8-B9 64°; C6-C8-B9-O10 -145°; C8-B9-O10-H21 4°,1.23
3,H14-N1-C2-C3 -25°; C4-C5-C6-Br7 110°; C5-C6-C8-B9 63°; C6-C8-B9-O10 153°; C8-B9-O10-H21 -3°,2.30

CCN1CC[C@@H](NC(C)=O)C1:

conformer,shape,relative energy (kcal/mol)
1,C1-C2-N3-C4 -66°; C5-C6-N7-C8 -83°; C6-N7-C8-C9 174°,0.00
2,C1-C2-N3-C4 -65°; C5-C6-N7-C8 -80°; C6-N7-C8-C9 171°,0.09
3,C1-C2-N3-C4 -175°; C5-C6-N7-C8 -84°; C6-N7-C8-C9 174°,0.13
4,C1-C2-N3-C4 -176°; C5-C6-N7-C8 -159°; C6-N7-C8-C9 -172°,0.46
5,C1-C2-N3-C4 -66°; C5-C6-N7-C8 -158°; C6-N7-C8-C9 -172°,0.47

C=CCO/C=C/OC(C)=O:

conformer,shape,relative energy (kcal/mol)
1,C1-C2-C3-O4 0°; C2-C3-O4-C5 -180°; C3-O4-C5-C6 0°; C5-C6-O7-C8 178°; C6-O7-C8-C9 180°,0.00
2,C1-C2-C3-O4 126°; C2-C3-O4-C5 179°; C3-O4-C5-C6 1°; C5-C6-O7-C8 -175°; C6-O7-C8-C9 180°,0.07
3,C1-C2-C3-O4 3°; C2-C3-O4-C5 82°; C3-O4-C5-C6 -6°; C5-C6-O7-C8 -175°; C6-O7-C8-C9 -179°,0.89
4,C1-C2-C3-O4 122°; C2-C3-O4-C5 80°; C3-O4-C5-C6 -1°; C5-C6-O7-C8 179°; C6-O7-C8-C9 180°,1.33
5,C1-C2-C3-O4 -1°; C2-C3-O4-C5 173°; C3-O4-C5-C6 144°; C5-C6-O7-C8 -180°; C6-O7-C8-C9 -179°,2.02

C=CCO/C=C\OC(C)=O:

conformer,shape,relative energy (kcal/mol)
1,C1-C2-C3-O4 -3°; C2-C3-O4-C5 -79°; C3-O4-C5-C6 170°; C5-C6-O7-C8 179°; C6-O7-C8-C9 179°,0.00
2,C1-C2-C3-O4 4°; C2-C3-O4-C5 78°; C3-O4-C5-C6 -172°; C5-C6-O7-C8 178°; C6-O7-C8-C9 177°,0.03
3,C1-C2-C3-O4 -125°; C2-C3-O4-C5 68°; C3-O4-C5-C6 173°; C5-C6-O7-C8 -179°; C6-O7-C8-C9 -179°,0.09
4,C1-C2-C3-O4 0°; C2-C3-O4-C5 -176°; C3-O4-C5-C6 -169°; C5-C6-O7-C8 177°; C6-O7-C8-C9 -180°,0.40
5,C1-C2-C3-O4 -126°; C2-C3-O4-C5 -172°; C3-O4-C5-C6 -168°; C5-C6-O7-C8 177°; C6-O7-C8-C9 179°,0.68

O/N=C(\Cl)c1ccccc1/C=N/O:

conformer,shape,relative energy (kcal/mol)
1,H14-O1-N2-C3 180°; N2-C3-C5-C6 137°; C9-C10-C11-N12 -21°; C11-N12-O13-H20 179°,0.00
2,H14-O1-N2-C3 1°; N2-C3-C5-C6 137°; C9-C10-C11-N12 -17°; C11-N12-O13-H20 178°,1.63
3,H14-O1-N2-C3 179°; N2-C3-C5-C6 -62°; C9-C10-C11-N12 160°; C11-N12-O13-H20 -179°,1.75
4,H14-O1-N2-C3 0°; N2-C3-C5-C6 58°; C9-C10-C11-N12 -158°; C11-N12-O13-H20 -178°,2.85